Distorted molecules, calculated positions (bohr) and forces (hartree/bohr, ±0.00018). Atoms in the order of the SMILES, hydrogens last

**COC(=O)CC(=S)C#N**

Energy above the relaxed shape: 0.3273 hartree

atom	x (bohr)	y (bohr)	z (bohr)	Fx (hartree/bohr)	Fy (hartree/bohr)	Fz (hartree/bohr)
C1	2.368	2.868	-3.202	0.3640	-0.0597	-0.0622
O2	0.586	2.054	-2.327	-0.4343	-0.1491	0.2321
C3	0.187	-0.083	-0.500	0.4688	0.0475	-0.1800
O4	2.436	-1.184	-0.061	-0.1187	0.0381	-0.0146
C5	-1.771	-0.393	0.609	-0.3905	-0.0645	0.1090
C6	-2.087	-2.709	2.504	0.0288	0.0273	0.0025
S7	-3.454	-5.442	2.276	0.0035	0.0200	-0.0070
C8	-0.644	-1.980	4.735	-0.1495	-0.0876	-0.2167
N9	0.426	-1.424	6.352	0.1428	0.0767	0.2177
H10	2.055	4.290	-4.250	-0.0139	0.1171	-0.0730
H11	3.997	3.095	-1.562	-0.0189	0.0020	-0.0482
H12	2.749	1.114	-4.602	0.0450	0.0379	0.0027
H13	-3.734	-0.899	-1.067	0.0574	0.0134	0.0386
H14	-2.725	1.379	1.346	0.0155	-0.0191	-0.0007

**O=C1N[C@H](c2ccncc2)[C@H]1[C@H]1CO1**

Energy above the relaxed shape: 0.0751 hartree

atom	x (bohr)	y (bohr)	z (bohr)	Fx (hartree/bohr)	Fy (hartree/bohr)	Fz (hartree/bohr)
O1	-6.419	-2.000	0.536	0.0565	0.0018	0.0039
C2	-4.081	-1.849	0.381	-0.0525	-0.0183	-0.0102
N3	-2.096	-3.353	1.043	0.0269	-0.0317	0.0222
C4	-0.057	-1.817	-0.236	-0.0421	0.0142	0.0420
C5	2.038	-0.649	1.271	-0.0700	-0.0466	0.0385
C6	1.755	-0.560	3.899	0.0141	0.0210	0.0185
C7	3.718	0.679	5.261	-0.0345	-0.0385	0.0135
N8	5.748	1.547	4.186	-0.0033	0.0145	0.0258
C9	5.682	1.390	1.745	0.1488	0.0586	-0.0245
C10	4.159	0.214	0.197	-0.0339	-0.0037	-0.0287
C11	-2.296	-0.137	-0.932	0.0053	0.1120	-0.0261
C12	-2.627	0.383	-3.807	-0.0526	-0.0649	0.0367
C13	-4.037	2.623	-4.621	0.0192	-0.0638	-0.1067
O14	-1.280	2.123	-4.997	0.0252	0.0448	-0.0086
H15	-1.949	-5.088	1.953	-0.0063	0.0213	-0.0102
H16	0.570	-2.664	-1.854	0.0218	-0.0283	-0.0406
H17	0.128	-1.256	4.998	0.0084	0.0022	-0.0151
H18	3.741	0.663	7.293	-0.0065	0.0029	0.0062
H19	7.565	2.236	0.967	-0.0373	-0.0137	0.0029
H20	4.335	0.302	-1.767	0.0085	-0.0021	-0.0268
H21	-2.327	1.969	-0.062	0.0071	-0.0490	-0.0114
H22	-2.968	-1.405	-4.865	0.0024	0.0107	0.0051
H23	-4.404	4.088	-3.493	-0.0146	0.0527	0.0447
H24	-4.921	2.531	-6.647	0.0091	0.0039	0.0489